**Calculated conformers (gas phase, atoms numbered as in the SMILES, hydrogens last, from a machine-learned potential, ±0.4 kJ/mol)**

CC(=O)[C@@H]1CS[C@@H](F)CC[C@H]1C(=O)N[C@@H]1NCC[C@@H]2CCCC[C@H]21:

conformer,shape,energy above the lowest (kJ/mol)
1,C1-C2-C4-C5 -98°; C10-C11-C12-O13 90°; C11-C12-N14-C15 179°; C12-N14-C15-N16 -135°; N14 on C15 equatorial; C20 on C19 equatorial; C23 on C24 equatorial; C18 on C19 equatorial; C15 on C24 equatorial,0.0
2,C1-C2-C4-C5 56°; C10-C11-C12-O13 -122°; C11-C12-N14-C15 162°; C12-N14-C15-N16 -123°; N14 on C15 equatorial; C20 on C19 equatorial; C23 on C24 equatorial; C18 on C19 equatorial; C15 on C24 equatorial,11.2
3,C1-C2-C4-C5 76°; C10-C11-C12-O13 -96°; C11-C12-N14-C15 176°; C12-N14-C15-N16 -60°; N14 on C15 equatorial; C20 on C19 equatorial; C23 on C24 equatorial; C18 on C19 equatorial; C15 on C24 equatorial; hydrogen bond N16-H···O13 2.25 Å,21.4
4,C1-C2-C4-C5 -124°; C10-C11-C12-O13 47°; C11-C12-N14-C15 -163°; C12-N14-C15-N16 66°; N14 on C15 equatorial; C20 on C19 equatorial; C23 on C24 equatorial; C18 on C19 equatorial; C15 on C24 equatorial,22.8
5,C1-C2-C4-C5 -52°; C10-C11-C12-O13 87°; C11-C12-N14-C15 -12°; C12-N14-C15-N16 66°; N14 on C15 equatorial; C20 on C19 equatorial; C23 on C24 equatorial; C18 on C19 equatorial; C15 on C24 equatorial,24.5

CC(=O)[C@@H]1CS[C@@H](F)CC[C@H]1C(=O)N[C@H]1NCC[C@H]2CCCC[C@H]21:

conformer,shape,energy above the lowest (kJ/mol)
1,C1-C2-C4-C5 -97°; C10-C11-C12-O13 96°; C11-C12-N14-C15 174°; C12-N14-C15-N16 153°; N14 on C15 equatorial; C20 on C19 equatorial; C23 on C24 axial; C18 on C19 axial; C15 on C24 equatorial,0.0
2,C1-C2-C4-C5 -98°; C10-C11-C12-O13 96°; C11-C12-N14-C15 -20°; C12-N14-C15-N16 163°; N14 on C15 equatorial; C20 on C19 equatorial; C23 on C24 axial; C18 on C19 axial; C15 on C24 equatorial,4.5
3,C1-C2-C4-C5 -127°; C10-C11-C12-O13 -144°; C11-C12-N14-C15 173°; C12-N14-C15-N16 160°; N14 on C15 equatorial; C20 on C19 equatorial; C23 on C24 axial; C18 on C19 axial; C15 on C24 equatorial,14.5
4,C1-C2-C4-C5 -48°; C10-C11-C12-O13 115°; C11-C12-N14-C15 172°; C12-N14-C15-N16 161°,31.8

C=CN(C#C/C=N/O)N(C(N)=O)[C@@]1([C@@H](N)C(F)(F)F)C[C@@H](Cl)SN1:

conformer,shape,energy above the lowest (kJ/mol)
1,C1-C2-N3-C4 3°; C6-N7-O8-H29 -180°; C2-N3-N9-C10 115°; N3-N9-C10-N11 -20°; N9-C10-N11-H30 172°,0.0
2,C1-C2-N3-C4 4°; C6-N7-O8-H29 179°; C2-N3-N9-C10 100°; N3-N9-C10-N11 -18°; N9-C10-N11-H30 -9°,0.9
3,C1-C2-N3-C4 2°; C6-N7-O8-H29 -179°; C2-N3-N9-C10 117°; N3-N9-C10-N11 -23°; N9-C10-N11-H30 16°; hydrogen bond N24-H···N15 2.21 Å,3.3
4,C1-C2-N3-C4 168°; C6-N7-O8-H29 179°; C2-N3-N9-C10 107°; N3-N9-C10-N11 -31°; N9-C10-N11-H30 -19°,6.0
5,C1-C2-N3-C4 -12°; C6-N7-O8-H29 180°; C2-N3-N9-C10 73°; N3-N9-C10-N11 8°; N9-C10-N11-H30 170°,20.4